Geometry of CS[C@H]1C(=O)N[C@@H]1OC(C)=O, C6H9NO3S, computed (gas phase, Å, at the energy minimum)

Rotational constants (GHz): 1.783, 0.550, 0.495

20
C6H9NO3S
C -2.784 1.701 -1.682
C 0.193 -1.093 1.659
S 1.831 -2.212 -0.390
C 0.308 -1.464 0.160
O -0.937 2.415 -0.307
O -1.136 0.246 -0.839
H -3.611 1.246 -1.140
H -2.982 2.755 -1.833
H 4.001 -1.640 0.306
H -0.514 -2.081 -0.196
H 0.866 0.602 -0.548
C -1.533 1.539 -0.879
C 0.057 0.036 -0.093
C 3.020 -1.252 0.567
H 2.983 -0.196 0.310
O 0.341 -1.661 2.702
H -2.686 1.185 -2.634
H -0.185 1.051 1.874
H 2.852 -1.390 1.633
N -0.084 0.212 1.328